Bond dissociation enthalpies (calculated, gas phase, 298.15 K, ±2 kJ/mol):

CC(=O)NCN(C=O)Cc1ccccc1

{"bond": "C-C", "radicals_formed": "[CH3] + O=[C]NCN(C=O)Cc1ccccc1", "bond_dissociation_enthalpy_kj_per_mol": 374}
{"bond": "C-N", "radicals_formed": "C[C]=O + [NH]CN(C=O)Cc1ccccc1", "bond_dissociation_enthalpy_kj_per_mol": 415}
{"bond": "C-N", "radicals_formed": "CC([NH])=O + [CH2]N(C=O)Cc1ccccc1", "bond_dissociation_enthalpy_kj_per_mol": 391}
{"bond": "C-N", "radicals_formed": "[CH2]NC(C)=O + O=C[N]Cc1ccccc1", "bond_dissociation_enthalpy_kj_per_mol": 387}
{"bond": "C-N", "radicals_formed": "CC(=O)NC[N]Cc1ccccc1 + [CH]=O", "bond_dissociation_enthalpy_kj_per_mol": 410}
{"bond": "C-N", "radicals_formed": "CC(=O)NC[N]C=O + [CH2]c1ccccc1", "bond_dissociation_enthalpy_kj_per_mol": 356}
{"bond": "C-C", "radicals_formed": "[CH2]N(C=O)CNC(C)=O + [c]1ccccc1", "bond_dissociation_enthalpy_kj_per_mol": 409}
{"bond": "C-H", "radicals_formed": "[CH2]C(=O)NCN(C=O)Cc1ccccc1 + [H]", "bond_dissociation_enthalpy_kj_per_mol": 411}
{"bond": "N-H", "radicals_formed": "CC(=O)[N]CN(C=O)Cc1ccccc1 + [H]", "bond_dissociation_enthalpy_kj_per_mol": 458}
{"bond": "C-H", "radicals_formed": "CC(=O)N[CH]N(C=O)Cc1ccccc1 + [H]", "bond_dissociation_enthalpy_kj_per_mol": 390}
{"bond": "C-H", "radicals_formed": "CC(=O)NCN([C]=O)Cc1ccccc1 + [H]", "bond_dissociation_enthalpy_kj_per_mol": 397}
{"bond": "C-H", "radicals_formed": "CC(=O)NCN([CH]c1ccccc1)C=O + [H]", "bond_dissociation_enthalpy_kj_per_mol": 362}
{"bond": "C-H", "radicals_formed": "CC(=O)NCN(C=O)Cc1[c]cccc1 + [H]", "bond_dissociation_enthalpy_kj_per_mol": 471}
{"bond": "C-H", "radicals_formed": "CC(=O)NCN(C=O)Cc1c[c]ccc1 + [H]", "bond_dissociation_enthalpy_kj_per_mol": 471}
{"bond": "C-H", "radicals_formed": "CC(=O)NCN(C=O)Cc1cc[c]cc1 + [H]", "bond_dissociation_enthalpy_kj_per_mol": 472}

CC(=O)OCN(C)C=O

{"bond": "C-C", "radicals_formed": "[CH3] + CN(C=O)CO[C]=O", "bond_dissociation_enthalpy_kj_per_mol": 396}
{"bond": "C-O", "radicals_formed": "C[C]=O + CN(C=O)C[O]", "bond_dissociation_enthalpy_kj_per_mol": 420}
{"bond": "C-O", "radicals_formed": "CC([O])=O + [CH2]N(C)C=O", "bond_dissociation_enthalpy_kj_per_mol": 353}
{"bond": "C-N", "radicals_formed": "[CH2]OC(C)=O + C[N]C=O", "bond_dissociation_enthalpy_kj_per_mol": 400}
{"bond": "C-N", "radicals_formed": "CC(=O)OC[N]C=O + [CH3]", "bond_dissociation_enthalpy_kj_per_mol": 398}
{"bond": "C-N", "radicals_formed": "C[N]COC(C)=O + [CH]=O", "bond_dissociation_enthalpy_kj_per_mol": 398}
{"bond": "C-H", "radicals_formed": "[CH2]C(=O)OCN(C)C=O + [H]", "bond_dissociation_enthalpy_kj_per_mol": 421}
{"bond": "C-H", "radicals_formed": "CC(=O)O[CH]N(C)C=O + [H]", "bond_dissociation_enthalpy_kj_per_mol": 409}
{"bond": "C-H", "radicals_formed": "[CH2]N(C=O)COC(C)=O + [H]", "bond_dissociation_enthalpy_kj_per_mol": 396}
{"bond": "C-H", "radicals_formed": "CC(=O)OCN(C)[C]=O + [H]", "bond_dissociation_enthalpy_kj_per_mol": 400}

CC(=O)OCN(C=O)CCO

{"bond": "C-C", "radicals_formed": "[CH3] + O=[C]OCN(C=O)CCO", "bond_dissociation_enthalpy_kj_per_mol": 397}
{"bond": "C-O", "radicals_formed": "C[C]=O + [O]CN(C=O)CCO", "bond_dissociation_enthalpy_kj_per_mol": 416}
{"bond": "C-O", "radicals_formed": "CC([O])=O + [CH2]N(C=O)CCO", "bond_dissociation_enthalpy_kj_per_mol": 352}
{"bond": "C-N", "radicals_formed": "[CH2]OC(C)=O + O=C[N]CCO", "bond_dissociation_enthalpy_kj_per_mol": 398}
{"bond": "C-N", "radicals_formed": "CC(=O)OC[N]CCO + [CH]=O", "bond_dissociation_enthalpy_kj_per_mol": 396}
{"bond": "C-N", "radicals_formed": "CC(=O)OC[N]C=O + [CH2]CO", "bond_dissociation_enthalpy_kj_per_mol": 407}
{"bond": "C-C", "radicals_formed": "[CH2]N(C=O)COC(C)=O + [CH2]O", "bond_dissociation_enthalpy_kj_per_mol": 342}
{"bond": "C-O", "radicals_formed": "[CH2]CN(C=O)COC(C)=O + [OH]", "bond_dissociation_enthalpy_kj_per_mol": 401}
{"bond": "C-H", "radicals_formed": "[CH2]C(=O)OCN(C=O)CCO + [H]", "bond_dissociation_enthalpy_kj_per_mol": 413}
{"bond": "C-H", "radicals_formed": "CC(=O)O[CH]N(C=O)CCO + [H]", "bond_dissociation_enthalpy_kj_per_mol": 408}
{"bond": "C-H", "radicals_formed": "CC(=O)OCN([C]=O)CCO + [H]", "bond_dissociation_enthalpy_kj_per_mol": 396}
{"bond": "C-H", "radicals_formed": "CC(=O)OCN([CH]CO)C=O + [H]", "bond_dissociation_enthalpy_kj_per_mol": 400}
{"bond": "C-H", "radicals_formed": "CC(=O)OCN(C=O)C[CH]O + [H]", "bond_dissociation_enthalpy_kj_per_mol": 383}
{"bond": "O-H", "radicals_formed": "CC(=O)OCN(C=O)CC[O] + [H]", "bond_dissociation_enthalpy_kj_per_mol": 436}

CC(=O)OCN(C=O)Cc1ccncc1

{"bond": "C-C", "radicals_formed": "[CH3] + O=[C]OCN(C=O)Cc1ccncc1", "bond_dissociation_enthalpy_kj_per_mol": 404}
{"bond": "C-O", "radicals_formed": "C[C]=O + [O]CN(C=O)Cc1ccncc1", "bond_dissociation_enthalpy_kj_per_mol": 426}
{"bond": "C-O", "radicals_formed": "CC([O])=O + [CH2]N(C=O)Cc1ccncc1", "bond_dissociation_enthalpy_kj_per_mol": 363}
{"bond": "C-N", "radicals_formed": "[CH2]OC(C)=O + O=C[N]Cc1ccncc1", "bond_dissociation_enthalpy_kj_per_mol": 413}
{"bond": "C-N", "radicals_formed": "CC(=O)OC[N]Cc1ccncc1 + [CH]=O", "bond_dissociation_enthalpy_kj_per_mol": 406}
{"bond": "C-N", "radicals_formed": "CC(=O)OC[N]C=O + [CH2]c1ccncc1", "bond_dissociation_enthalpy_kj_per_mol": 361}
{"bond": "C-C", "radicals_formed": "[CH2]N(C=O)COC(C)=O + [c]1ccncc1", "bond_dissociation_enthalpy_kj_per_mol": 411}
{"bond": "C-H", "radicals_formed": "[CH2]C(=O)OCN(C=O)Cc1ccncc1 + [H]", "bond_dissociation_enthalpy_kj_per_mol": 418}
{"bond": "C-H", "radicals_formed": "CC(=O)O[CH]N(C=O)Cc1ccncc1 + [H]", "bond_dissociation_enthalpy_kj_per_mol": 417}
{"bond": "C-H", "radicals_formed": "CC(=O)OCN([C]=O)Cc1ccncc1 + [H]", "bond_dissociation_enthalpy_kj_per_mol": 399}
{"bond": "C-H", "radicals_formed": "CC(=O)OCN([CH]c1ccncc1)C=O + [H]", "bond_dissociation_enthalpy_kj_per_mol": 379}
{"bond": "C-H", "radicals_formed": "CC(=O)OCN(C=O)Cc1[c]cncc1 + [H]", "bond_dissociation_enthalpy_kj_per_mol": 474}
{"bond": "C-H", "radicals_formed": "CC(=O)OCN(C=O)Cc1c[c]ncc1 + [H]", "bond_dissociation_enthalpy_kj_per_mol": 448}